**Computed deprotonation enthalpies (gas phase, 298.15 K, from a machine-learned potential, ±2 kJ/mol)**

O=S(=O)(CCO)NCS:

ion formed,atom,deprotonation enthalpy (kJ/mol)
O=S(=O)(CCO)NC[S-],S,1371
O=S(=O)(CCO)[N-]CS,N,1394
O=S(=O)([CH-]CO)NCS,C,1488

NC(=O)CC(=O)c1cccc(S)c1:

ion formed,atom,deprotonation enthalpy (kJ/mol)
NC(=O)CC(=O)c1cccc([S-])c1,S,1379
NC(=O)[CH-]C(=O)c1cccc(S)c1,C,1396
[NH-]C(=O)CC(=O)c1cccc(S)c1,N,1462

C=CC1OC(CCO)CCC1Cl:

ion formed,atom,deprotonation enthalpy (kJ/mol)
C=CC1OC(CC[O-])CCC1Cl,O,1546

CCC(O)CC(=O)CF:

ion formed,atom,deprotonation enthalpy (kJ/mol)
CCC(O)[CH-]C(=O)CF,C,1464
CCC(O)CC(=O)[CH-]F,C,1480
CCC([O-])CC(=O)CF,O,1506

CC(=O)NCCCS:

ion formed,atom,deprotonation enthalpy (kJ/mol)
CC(=O)NCCC[S-],S,1423
CC(=O)[N-]CCCS,N,1469
[CH2-]C(=O)NCCCS,C,1563

CC(=O)Nc1ccc2ccc(S(C)(=O)=O)cc2n1:

ion formed,atom,deprotonation enthalpy (kJ/mol)
CC(=O)[N-]c1ccc2ccc(S(C)(=O)=O)cc2n1,N,1423
[CH2-]C(=O)Nc1ccc2ccc(S(C)(=O)=O)cc2n1,C,1481
[CH2-]S(=O)(=O)c1ccc2ccc(NC(C)=O)nc2c1,C,1502

C#CCC=[N+]=[N-]:

ion formed,atom,deprotonation enthalpy (kJ/mol)
[C-]#CCC=[N+]=[N-],C,1566

CCc1cc(C(C)=O)no1:

ion formed,atom,deprotonation enthalpy (kJ/mol)
[CH2-]C(=O)c1cc(CC)on1,C,1508

C=C(C)C(C=O)C=CP(C)C:

ion formed,atom,deprotonation enthalpy (kJ/mol)
C=C(C)[C-](C=O)C=CP(C)C,C,1415